Bond dissociation enthalpy by substituent, computed (gas phase, 298.15 K, ±0.5 kcal/mol)

substituent: molecule | product | bond dissociation enthalpy (kcal/mol)
2-thienyl: O=C(O)C(Cc1cccs1)C(F)(F)F | O=C(O)C([CH]c1cccs1)C(F)(F)F + [H] | 87.1
4-cyanophenyl: N#Cc1ccc(CC(C(=O)O)C(F)(F)F)cc1 | N#Cc1ccc([CH]C(C(=O)O)C(F)(F)F)cc1 + [H] | 89.5
4-aminophenyl: Nc1ccc(CC(C(=O)O)C(F)(F)F)cc1 | Nc1ccc([CH]C(C(=O)O)C(F)(F)F)cc1 + [H] | 91.4
hydroxymethyl: O=C(O)C(CCO)C(F)(F)F | O=C(O)C([CH]CO)C(F)(F)F + [H] | 100.5
chloromethyl: O=C(O)C(CCCl)C(F)(F)F | O=C(O)C([CH]CCl)C(F)(F)F + [H] | 101.1
methoxymethyl: COCCC(C(=O)O)C(F)(F)F | COC[CH]C(C(=O)O)C(F)(F)F + [H] | 101.3
H: CC(C(=O)O)C(F)(F)F | [CH2]C(C(=O)O)C(F)(F)F + [H] | 103.3

formyl: O=CCNC(=O)NCCl | O=C[CH]NC(=O)NCCl + [H] | 79.6
vinyl: C=CCNC(=O)NCCl | C=C[CH]NC(=O)NCCl + [H] | 80.0
acetyl: CC(=O)CNC(=O)NCCl | CC(=O)[CH]NC(=O)NCCl + [H] | 81.1
ethynyl: C#CCNC(=O)NCCl | C#C[CH]NC(=O)NCCl + [H] | 82.5
phenyl: O=C(NCCl)NCc1ccccc1 | O=C(N[CH]c1ccccc1)NCCl + [H] | 83.0
carboxy: O=C(O)CNC(=O)NCCl | O=C(O)[CH]NC(=O)NCCl + [H] | 83.7
methoxycarbonyl: COC(=O)CNC(=O)NCCl | COC(=O)[CH]NC(=O)NCCl + [H] | 84.3
carbamoyl: NC(=O)CNC(=O)NCCl | NC(=O)[CH]NC(=O)NCCl + [H] | 84.5
cyano: N#CCNC(=O)NCCl | N#C[CH]NC(=O)NCCl + [H] | 85.5
nitro: O=C(NCCl)NC[N+](=O)[O-] | O=C(N[CH][N+](=O)[O-])NCCl + [H] | 87.9
methylthio: CSCNC(=O)NCCl | CS[CH]NC(=O)NCCl + [H] | 92.5
dimethylamino: CN(C)CNC(=O)NCCl | CN(C)[CH]NC(=O)NCCl + [H] | 92.7
aminomethyl: NCCNC(=O)NCCl | NC[CH]NC(=O)NCCl + [H] | 92.8
amino: NCNC(=O)NCCl | N[CH]NC(=O)NCCl + [H] | 92.9
acetamido: CC(=O)NCNC(=O)NCCl | CC(=O)N[CH]NC(=O)NCCl + [H] | 93.3
mercapto: O=C(NCS)NCCl | O=C(N[CH]S)NCCl + [H] | 93.5
cyclopropyl: O=C(NCCl)NCC1CC1 | O=C(N[CH]C1CC1)NCCl + [H] | 93.7
methyl: CCNC(=O)NCCl | C[CH]NC(=O)NCCl + [H] | 93.9
methylsulfonyl: CS(=O)(=O)CNC(=O)NCCl | CS(=O)(=O)[CH]NC(=O)NCCl + [H] | 94.2
H: CNC(=O)NCCl | [CH2]NC(=O)NCCl + [H] | 94.5
hydroxymethyl: O=C(NCCl)NCCO | O=C(N[CH]CO)NCCl + [H] | 94.5
ethyl: CCCNC(=O)NCCl | CC[CH]NC(=O)NCCl + [H] | 94.7
benzyl: O=C(NCCl)NCCc1ccccc1 | O=C(N[CH]Cc1ccccc1)NCCl + [H] | 95.1
isopropyl: CC(C)CNC(=O)NCCl | CC(C)[CH]NC(=O)NCCl + [H] | 95.2
tert-butyl: CC(C)(C)CNC(=O)NCCl | CC(C)(C)[CH]NC(=O)NCCl + [H] | 95.5
hydroxy: O=C(NCO)NCCl | O=C(N[CH]O)NCCl + [H] | 95.6
trifluoromethyl: O=C(NCCl)NCC(F)(F)F | O=C(N[CH]C(F)(F)F)NCCl + [H] | 95.8
chloro: O=C(NCCl)NCCl | O=C(N[CH]Cl)NCCl + [H] | 96.1
methoxy: COCNC(=O)NCCl | CO[CH]NC(=O)NCCl + [H] | 96.3
bromo: O=C(NCCl)NCBr | O=C(N[CH]Br)NCCl + [H] | 97.0
acetoxy: CC(=O)OCNC(=O)NCCl | CC(=O)O[CH]NC(=O)NCCl + [H] | 98.7
fluoro: O=C(NCF)NCCl | O=C(N[CH]F)NCCl + [H] | 100.1

dihydroxyboryl: CC(C)(C)CC(=O)OCB(O)O | CC(C)(C)[CH]C(=O)OCB(O)O + [H] | 93.7
carbamoyl: CC(C)(C)CC(=O)OCC(N)=O | CC(C)(C)[CH]C(=O)OCC(N)=O + [H] | 94.5
fluoro: CC(C)(C)CC(=O)OCF | CC(C)(C)[CH]C(=O)OCF + [H] | 94.6
hydroxy: CC(C)(C)CC(=O)OCO | CC(C)(C)[CH]C(=O)OCO + [H] | 94.7
amino: CC(C)(C)CC(=O)OCN | CC(C)(C)[CH]C(=O)OCN + [H] | 94.7
trifluoromethyl: CC(C)(C)CC(=O)OCC(F)(F)F | CC(C)(C)[CH]C(=O)OCC(F)(F)F + [H] | 94.7
H: COC(=O)CC(C)(C)C | COC(=O)[CH]C(C)(C)C + [H] | 94.7
methyl: CCOC(=O)CC(C)(C)C | CCOC(=O)[CH]C(C)(C)C + [H] | 94.7
nitro: CC(C)(C)CC(=O)OC[N+](=O)[O-] | CC(C)(C)[CH]C(=O)OC[N+](=O)[O-] + [H] | 94.8
aminomethyl: CC(C)(C)CC(=O)OCCN | CC(C)(C)[CH]C(=O)OCCN + [H] | 94.9
mercapto: CC(C)(C)CC(=O)OCS | CC(C)(C)[CH]C(=O)OCS + [H] | 94.9
ethynyl: C#CCOC(=O)CC(C)(C)C | C#CCOC(=O)[CH]C(C)(C)C + [H] | 94.9
vinyl: C=CCOC(=O)CC(C)(C)C | C=CCOC(=O)[CH]C(C)(C)C + [H] | 95.0
ethyl: CCCOC(=O)CC(C)(C)C | CCCOC(=O)[CH]C(C)(C)C + [H] | 95.0
tert-butyl: CC(C)(C)COC(=O)CC(C)(C)C | CC(C)(C)[CH]C(=O)OCC(C)(C)C + [H] | 95.0
methoxy: COCOC(=O)CC(C)(C)C | COCOC(=O)[CH]C(C)(C)C + [H] | 95.0
cyano: CC(C)(C)CC(=O)OCC#N | CC(C)(C)[CH]C(=O)OCC#N + [H] | 95.0
isopropyl: CC(C)COC(=O)CC(C)(C)C | CC(C)COC(=O)[CH]C(C)(C)C + [H] | 95.1
hydroxymethyl: CC(C)(C)CC(=O)OCCO | CC(C)(C)[CH]C(=O)OCCO + [H] | 95.1
acetoxy: CC(=O)OCOC(=O)CC(C)(C)C | CC(=O)OCOC(=O)[CH]C(C)(C)C + [H] | 95.1
dimethylamino: CN(C)COC(=O)CC(C)(C)C | CN(C)COC(=O)[CH]C(C)(C)C + [H] | 95.2
formyl: CC(C)(C)CC(=O)OCC=O | CC(C)(C)[CH]C(=O)OCC=O + [H] | 95.3
cyclopropyl: CC(C)(C)CC(=O)OCC1CC1 | CC(C)(C)[CH]C(=O)OCC1CC1 + [H] | 95.3
2-oxopropyl: CC(=O)CCOC(=O)CC(C)(C)C | CC(=O)CCOC(=O)[CH]C(C)(C)C + [H] | 95.4
carboxy: CC(C)(C)CC(=O)OCC(=O)O | CC(C)(C)[CH]C(=O)OCC(=O)O + [H] | 95.4
methylsulfonyl: CC(C)(C)CC(=O)OCS(C)(=O)=O | CC(C)(C)[CH]C(=O)OCS(C)(=O)=O + [H] | 95.5
acetyl: CC(=O)COC(=O)CC(C)(C)C | CC(=O)COC(=O)[CH]C(C)(C)C + [H] | 95.5
methoxycarbonyl: COC(=O)COC(=O)CC(C)(C)C | COC(=O)COC(=O)[CH]C(C)(C)C + [H] | 95.5
benzyl: CC(C)(C)CC(=O)OCCc1ccccc1 | CC(C)(C)[CH]C(=O)OCCc1ccccc1 + [H] | 95.6
phenyl: CC(C)(C)CC(=O)OCc1ccccc1 | CC(C)(C)[CH]C(=O)OCc1ccccc1 + [H] | 95.7
chloro: CC(C)(C)CC(=O)OCCl | CC(C)(C)[CH]C(=O)OCCl + [H] | 96.2
methylthio: CSCOC(=O)CC(C)(C)C | CSCOC(=O)[CH]C(C)(C)C + [H] | 96.2
bromo: CC(C)(C)CC(=O)OCBr | CC(C)(C)[CH]C(=O)OCBr + [H] | 97.0
acetamido: CC(=O)NCOC(=O)CC(C)(C)C | CC(=O)NCOC(=O)[CH]C(C)(C)C + [H] | 97.8